# Computed proton affinities (isolated molecules, 298.15 K, from a machine-learned potential, ±0.03 eV)

## Cc1ccc(C=COCc2ccc(C)cc2)cc1

ion formed: atom | proton affinity (eV)
Cc1ccc(C=C[OH+]Cc2ccc(C)cc2)cc1: O | 8.800

## NC(=O)c1cccc(C(=O)NCC=O)c1

NC(=O)c1cccc(C(=[OH+])NCC=O)c1: O | 9.306
NC(=[OH+])c1cccc(C(=O)NCC=O)c1: O | 9.227